# Conformers (computed, gas phase, atoms numbered as in the SMILES, hydrogens last, ±0.4 kJ/mol)

## C#C/C=C\C=N/c1ccccc1

| conformer | shape | ΔE (kJ/mol) |
| --- | --- | --- |
| 1 | C3-C4-C5-N6 177°; C5-N6-C7-C8 -65° | 0.00 |
| 2 | C3-C4-C5-N6 -180°; C5-N6-C7-C8 -86° | 0.62 |

## C#C/C=C/C=N/c1cccs1

| conformer | shape | ΔE (kJ/mol) |
| --- | --- | --- |
| 1 | C3-C4-C5-N6 -3°; C5-N6-C7-C8 -29° | 0.00 |
| 2 | C3-C4-C5-N6 -180°; C5-N6-C7-C8 -94° | 2.95 |

## C#CC/C=C/C=N

| conformer | shape | ΔE (kJ/mol) |
| --- | --- | --- |
| 1 | C2-C3-C4-C5 1°; C4-C5-C6-N7 -180° | 0.00 |
| 2 | C2-C3-C4-C5 -125°; C4-C5-C6-N7 180° | 1.82 |
| 3 | C2-C3-C4-C5 0°; C4-C5-C6-N7 -180° | 1.96 |
| 4 | C2-C3-C4-C5 124°; C4-C5-C6-N7 -180° | 5.59 |
| 5 | C2-C3-C4-C5 0°; C4-C5-C6-N7 0° | 8.75 |